Computed enthalpies of isomers (isolated molecules, 298.15 K)

**C14H17NO2 (±0.7 kcal/mol)**

isomer	ΔH relative to the lowest isomer listed (kcal/mol)
CC(=O)Nc1ccc2cc(C(C)(C)C)oc2c1	0.0
C=C[C@H](Cc1ccccc1)N/C=C\CC(=O)O	28.3
C=CCCC(=O)O[C@H](C=C)c1ccc(N)cc1	32.4

**C8H10O3S (±0.2 kcal/mol)**

isomer	ΔH relative to the lowest isomer listed (kcal/mol)
CC#C/C(O)=C/C(=O)C[S@](C)=O	0.0
CC#C/C(O)=C\C(=O)C[S@](C)=O	6.6

**C7H13B2N4O5P (±0.3 kcal/mol)**

isomer	ΔH relative to the lowest isomer listed (kcal/mol)
CO/N=C(\B(O)OP(C)C)c1cnnc(B(O)O)n1	0.0
CO/N=C(/B(O)OP(C)C)c1cnnc(B(O)O)n1	0.9

**C13H12N4O (±0.3 kcal/mol)**

isomer	ΔH relative to the lowest isomer listed (kcal/mol)
C=Cc1cncc(/C=C/c2cc(NO)cnn2)c1	0.0
C=Cc1cncc(/C=C\c2cc(NO)cnn2)c1	2.6

**C6H13N3O2S (±0.5 kcal/mol)**

isomer	ΔH relative to the lowest isomer listed (kcal/mol)
CS[C@H](N)C(=O)NCNC(C)=O	0.0
NS(=O)(=O)[C@H]1CC[C@H]2NCN[C@H]21	26.7

**C8H14BrN (±0.5 kcal/mol)**

isomer	ΔH relative to the lowest isomer listed (kcal/mol)
Br[C@H]1CC[C@@H]2NCCC[C@H]12	0.0
C=C[C@H]1CCCCN1CBr	14.7
Br[C@H]1CCC[C@@H](C2CC2)N1	17.3
CN(C)[C@H]1C=CCC[C@@H]1Br	22.2
BrC1CCN(C2CC2)CC1	24.3
C=C[C@H](N/C=C\Br)C(C)C	29.9
C=C[C@H](CN)C[C@H](Br)C=C	30.8
BrN1CCC(C2CC2)CC1	42.1
CC#CCC[C@H](Br)N(C)C	42.3
CC#C[C@H](Br)CCN(C)C	51.0
C#CC[C@H](Br)CCN(C)C	52.2